# Computed geometry (gas phase, Å, at the energy minimum)

24
C10H12S2
C -1.423 -1.028 -1.689
C 0.996 1.331 1.704
H -2.576 -3.417 -2.762
C 0.424 0.097 -0.483
H 2.602 0.521 -0.391
C -2.597 -2.643 -3.527
S 2.093 2.459 2.408
C 0.519 0.469 2.653
C 1.039 0.723 3.953
H 0.570 -0.807 0.092
H -0.189 -0.314 2.424
H 2.439 2.187 4.808
H -0.815 0.936 -2.084
C 1.664 0.910 -0.758
H -3.463 -2.804 -4.166
C -0.649 0.043 -1.489
H -1.692 -2.686 -4.127
H 0.783 0.150 4.830
H 0.051 2.222 -0.042
S -2.797 -1.018 -2.773
C 0.671 1.389 0.263
H 1.714 1.439 -1.698
H -1.269 -1.937 -1.115
C 1.904 1.778 3.968
SMILES: CS/C=C/[C@H]1C[C@@H]1c1cccs1